# Reaction thermochemistry (calculated, isolated molecules, 298.15 K, from a machine-learned potential, ±2 kJ/mol)

reaction	type	heat of reaction (kJ/mol)	Gibbs energy of reaction (kJ/mol)	log10 K
O=C(NCO)NCCl + ClCl = O=C(NCCl)NC(O)Cl + Cl	chlorination of a saturated carbon	-127.3	-124.0	21.7
O=C(NCO)NCCl + ClCl = O=C(NCO)NC(Cl)Cl + Cl	chlorination of a saturated carbon	-106.5	-104.1	18.2
O=C(NCO)NCCl + O = NCO + O=C(O)NCCl	hydrolysis of the C(=O)-N bond	20.3	13.4	-2.4
O=C(NCO)NCCl = O=CNC(=O)NCCl + [H][H]	loss of hydrogen from the alcohol	27.4	-7.8	1.4
C#CCC1CC1S + [H][H] = C=CCC1CC1S	hydrogenation of the C#C bond to C=C	-168.9	-131.2	23.0
C#CCC1CC1S + C = C#CC + CC1CC1S	exchange of groups with methane	8.1	2.8	-0.5
C#CCC1CC1S + ClCl = C#CCC1(Cl)CC1S + Cl	chlorination of a saturated carbon	-120.3	-117.2	20.5
C#CCC1CC1S + ClCl = C#CCC1CC1(S)Cl + Cl	chlorination of a saturated carbon	-115.8	-112.9	19.8
CC(CC(=O)O)C1CC1 + ClCl = CC(Cl)(CC(=O)O)C1CC1 + Cl	chlorination of a saturated carbon	-130.0	-124.1	21.7
CC(CC(=O)O)C1CC1 + [H][H] = CC(C)C(C)CC(=O)O	opening of the three-membered ring with hydrogen	-148.7	-115.4	20.2
CC(CC(=O)O)C1CC1 + ClCl = CC(CC(=O)O)C1CC1Cl + Cl	chlorination of a saturated carbon	-119.6	-116.4	20.4
CC(CC(=O)O)C1CC1 = CC(C)C1CC1 + O=C=O	loss of carbon dioxide	-26.4	-70.5	12.3
CC(C)(C)CC=S + C = CC(C)C + CCC=S	exchange of groups with methane	20.5	12.5	-2.2
CC(C)(C)CC=S + ClCl = CC(C)(C)C(Cl)C=S + Cl	chlorination of a saturated carbon	-121.2	-117.6	20.6
CC(C)(C)CC=S + ClCl = CC(C)(CCl)CC=S + Cl	chlorination of a saturated carbon	-120.9	-117.6	20.6
CC(C)(C)CC=S + C = CC(C)(C)C + CC=S	exchange of groups with methane	7.3	5.4	-0.9